Reaction energies (computed, gas phase, 298.15 K, machine-learned potential, ±1.1 kcal/mol)

{"reaction": "C#Cc1ccc(NC(N)=O)cc1C(O)Sc1ccnnn1 + ClCl = C#Cc1ccc(NC(N)=O)cc1C(O)(Cl)Sc1ccnnn1 + Cl", "type": "chlorination of a saturated carbon", "reaction_enthalpy_kcal_per_mol": -24.9, "delta_g_kcal_per_mol": -23.7}